Calculated positions (Å) and forces (meV/Å, ±9), distorted molecules. Atoms in the order of the SMILES, hydrogens last

# C[C@](N)(O)[N+](=O)[O-]

Energy above the relaxed shape: 642 meV

13
positions, forces
C 1.233 -0.088 -0.565 268 3557 1077
C -0.107 0.265 0.139 2779 923 500
N -0.905 1.067 -0.679 -438 583 1822
O 0.164 0.970 1.342 -806 1156 -2884
N -0.642 -1.151 0.532 -863 3966 -2133
O -1.307 -1.634 -0.322 -1301 -2002 -1810
O -0.438 -1.539 1.612 993 -1891 3824
H 1.139 -0.517 -1.507 -392 -1065 -1470
H 1.856 -0.634 0.099 388 -798 452
H 1.775 0.913 -0.723 -903 -1363 252
H -1.097 0.590 -1.503 -647 -702 -1699
H -1.758 1.407 -0.216 608 -390 -311
H 0.216 0.315 1.977 315 -1975 2379

# NCOCC(F)(F)F

Energy above the relaxed shape: 3121 meV

14
positions, forces
N -0.077 1.128 -2.246 -5418 -327 884
C -0.368 0.169 -1.175 2145 4193 -2282
O 0.003 0.775 0.023 -271 -888 1346
C -0.393 -0.009 1.111 8247 4184 4933
C 0.849 -1.013 1.620 -14006 -3524 -6663
F 0.463 -1.721 2.634 1054 -604 1464
F 0.903 -1.875 0.472 743 -382 1433
F 1.790 -0.360 1.617 11115 5487 1953
H 0.819 1.416 -2.355 3011 1053 94
H -0.763 1.897 -2.038 1681 -572 -819
H 0.167 -0.643 -1.445 1570 -3052 14
H -1.373 0.057 -1.288 -2965 -878 420
H -1.214 -0.465 1.036 -6519 -3761 -975
H -0.418 0.688 2.058 -383 -927 -1803